## Electron affinities of radicals (calculated, gas phase, 298.15 K, ±0.6 kcal/mol)

radical: anion, electron affinity (kcal/mol)
[C]#CN1CCC(S(C)(=O)=O)CC1=O: [C-]#CN1CCC(S(C)(=O)=O)CC1=O, 72.9
C#CN1CC[C](S(C)(=O)=O)CC1=O: C#CN1CC[C-](S(C)(=O)=O)CC1=O, 55.0
C#CN1CCC(S([CH2])(=O)=O)CC1=O: C#CN1CCC(S([CH2-])(=O)=O)CC1=O, 63.9
C#CN1CCC(S(C)(=O)=O)[CH]C1=O: C#CN1CCC(S(C)(=O)=O)[CH-]C1=O, 59.3
[CH2]S(=O)CC(Cl)C(F)F: [CH2-]S(=O)CC(Cl)C(F)F, 53.3
[CH2]S(=O)(=O)c1cc(Cc2ccccc2)ccn1: [CH2-]S(=O)(=O)c1cc(Cc2ccccc2)ccn1, 55.1
CC(C)CC=N[CH]C#N: CC(C)CC=N[CH-]C#N, 40.8
CC(C)(C)C(CN)[N]C(=O)c1ccccc1: CC(C)(C)C(CN)[N-]C(=O)c1ccccc1, 72.4